Acidities of CC(=O)Nc1cnccc1O, computed (isolated molecules, 298.15 K, ±0.5 kcal/mol)

| ion formed | atom | deprotonation enthalpy (kcal/mol) |
| --- | --- | --- |
| CC(=O)Nc1cnccc1[O-] | O | 331.7 |
| CC(=O)[N-]c1cnccc1O | N | 334.0 |